Calculated conformers (gas phase, atoms numbered as in the SMILES, hydrogens last, from a machine-learned potential, ±0.004 eV):

O=S(=O)(NC1CCCCCCC1)[C@H]1C[C@H]2[C@H](OC(F)(F)F)OC[C@H]21:

| conformer | shape | ΔE (eV) |
| --- | --- | --- |
| 1 | O1-S2-N4-C5 -151°; S2-N4-C5-C6 -144°; O1-S2-C13-C14 -37°; C15-C16-O17-C18 160°; C16-O17-C18-F19 57° | 0.000 |
| 2 | O1-S2-N4-C5 12°; S2-N4-C5-C6 142°; O1-S2-C13-C14 -45°; C15-C16-O17-C18 159°; C16-O17-C18-F19 58° | 0.015 |
| 3 | O1-S2-N4-C5 154°; S2-N4-C5-C6 -85°; O1-S2-C13-C14 -57°; C15-C16-O17-C18 113°; C16-O17-C18-F19 62° | 0.073 |
| 4 | O1-S2-N4-C5 -149°; S2-N4-C5-C6 -143°; O1-S2-C13-C14 -159°; C15-C16-O17-C18 159°; C16-O17-C18-F19 57° | 0.075 |
| 5 | O1-S2-N4-C5 -154°; S2-N4-C5-C6 -126°; O1-S2-C13-C14 -38°; C15-C16-O17-C18 162°; C16-O17-C18-F19 -60° | 0.107 |

O=S(=O)(NC1CCCCCCC1)[C@H]1C[C@H]2[C@H](OC(F)(F)F)OC[C@@H]21:

| conformer | shape | ΔE (eV) |
| --- | --- | --- |
| 1 | O1-S2-N4-C5 -18°; S2-N4-C5-C6 -142°; O1-S2-C13-C14 -54°; C15-C16-O17-C18 162°; C16-O17-C18-F19 57° | 0.000 |
| 2 | O1-S2-N4-C5 8°; S2-N4-C5-C6 -84°; O1-S2-C13-C14 63°; C15-C16-O17-C18 160°; C16-O17-C18-F19 56° | 0.036 |
| 3 | O1-S2-N4-C5 -18°; S2-N4-C5-C6 89°; O1-S2-C13-C14 -52°; C15-C16-O17-C18 92°; C16-O17-C18-F19 -55° | 0.038 |
| 4 | O1-S2-N4-C5 14°; S2-N4-C5-C6 -87°; O1-S2-C13-C14 -48°; C15-C16-O17-C18 88°; C16-O17-C18-F19 -176° | 0.040 |
| 5 | O1-S2-N4-C5 -151°; S2-N4-C5-C6 85°; O1-S2-C13-C14 -43°; C15-C16-O17-C18 91°; C16-O17-C18-F19 65° | 0.053 |

CC#CCC(O)(O)[S@](C)=O:

| conformer | shape | ΔE (eV) |
| --- | --- | --- |
| 1 | C3-C4-C5-O6 70°; C4-C5-O6-H16 175°; C4-C5-O7-H17 156°; C4-C5-S8-C9 -51°; hydrogen bond O7-H···O10 1.91 Å | 0.000 |
| 2 | C3-C4-C5-O6 -61°; C4-C5-O6-H16 -147°; C4-C5-O7-H17 -141°; C4-C5-S8-C9 -103°; hydrogen bond O7-H···O10 1.81 Å | 0.050 |
| 3 | C3-C4-C5-O6 -60°; C4-C5-O6-H16 -147°; C4-C5-O7-H17 -142°; C4-C5-S8-C9 -102°; hydrogen bond O7-H···O10 1.82 Å | 0.051 |
| 4 | C3-C4-C5-O6 -70°; C4-C5-O6-H16 -84°; C4-C5-O7-H17 -45°; C4-C5-S8-C9 -168°; hydrogen bond O6-H···O10 1.98 Å | 0.054 |
| 5 | C3-C4-C5-O6 55°; C4-C5-O6-H16 -62°; C4-C5-O7-H17 -156°; C4-C5-S8-C9 -96°; hydrogen bond O7-H···O10 2.00 Å | 0.114 |